Reaction enthalpies from bond strengths (computed, gas phase, 298.15 K, bond dissociation enthalpies in kcal/mol, ±0.5 kcal/mol)

O=C(O)n1cnnc1 + CCl (chloromethane) → C (methane) + O=C(O)n1cnnc1Cl; broken H-C in O=C(O)n1cnnc1 119.6, C-Cl in CCl (chloromethane) 83.6; formed H-C in C (methane) 104.7, C-Cl in O=C(O)n1cnnc1Cl 96.7; ΔH 203.2 - 201.4 = 1.8 kcal/mol

CC(=O)CSCF + Br (hydrogen bromide) → FCSCBr + CC=O (acetaldehyde); broken C-C in CC(=O)CSCF 77.5, Br-H in Br (hydrogen bromide) 87.2; formed C-Br in FCSCBr 63.6, C-H in CC=O (acetaldehyde) 89.1; ΔH 164.7 - 152.7 = 12.0 kcal/mol

OB(O)OCCl + Cl (hydrogen chloride) → OB(O)OC(Cl)Cl + [H][H] (hydrogen); broken C-H in OB(O)OCCl 97.2, Cl-H in Cl (hydrogen chloride) 103.0; formed C-Cl in OB(O)OC(Cl)Cl 77.8, H-H in [H][H] (hydrogen) 104.1; ΔH 200.2 - 181.9 = 18.3 kcal/mol

CC#CCC(=O)CC1CC1 + S (hydrogen sulfide) → SCC1CC1 + CC#CCC=O; broken C-C in CC#CCC(=O)CC1CC1 81.9, S-H in S (hydrogen sulfide) 90.9; formed C-S in SCC1CC1 72.3, C-H in CC#CCC=O 90.0; ΔH 172.8 - 162.3 = 10.5 kcal/mol